Calculated positions (Å), a relaxed molecule. Atoms in no particular order

32
C11H18O3
H 3.962 0.953 0.948
H -2.768 0.577 2.302
H 0.617 -0.550 -0.568
H -0.361 1.437 -1.768
H -1.130 0.362 -2.931
C 3.636 -0.991 0.225
C -1.512 -0.189 -0.881
H -2.106 1.546 -2.059
O 4.452 -0.843 -0.841
O 3.406 -2.062 0.719
C -0.287 -1.111 -0.791
H -3.308 -0.767 1.168
C -1.262 0.859 -1.970
H 4.758 -1.731 -1.067
H -2.538 -1.459 -2.281
H -1.247 2.087 1.790
C 2.140 0.211 1.821
H 0.243 0.633 2.657
H -0.148 -1.626 -1.744
C -2.655 0.072 1.352
H -1.120 2.512 0.081
H -2.875 -1.868 -0.606
C -1.750 0.491 0.462
H 2.632 0.830 -0.171
H 2.439 -0.359 2.687
C 3.097 0.339 0.683
C -0.947 1.720 0.806
C -2.715 -1.036 -1.292
H -0.422 -1.861 -0.012
H -3.627 -0.441 -1.331
O 0.466 1.511 0.788
C 0.925 0.755 1.824

Bonds of each atom but hydrogen, with their lengths:
C6: O9 1.351, O10 1.202, C26 1.506
C7: C11 1.536, C13 1.532, C23 1.524, C28 1.528
O9: C6 1.351, H14 0.966
O10: C6 1.202
C11: H3 1.087, C7 1.536, H19 1.092, H29 1.090
C13: H4 1.089, H5 1.090, C7 1.532, H8 1.092
C17: H25 1.079, C26 1.492, C32 1.331
C20: H2 1.082, H12 1.079, C23 1.337
C23: C7 1.524, C20 1.337, C27 1.508
C26: H1 1.093, C6 1.506, C17 1.492, H24 1.089
C27: H16 1.092, H21 1.088, C23 1.508, O31 1.428
C28: C7 1.528, H15 1.090, H22 1.090, H30 1.090
O31: C27 1.428, C32 1.362
C32: C17 1.331, H18 1.083, O31 1.362

Double bonds: C6=O10, C17=C32, C20=C23

C32=C17 Z: O31 and C26 on the same side

SMILES: C=C(CO/C=C\CC(=O)O)C(C)(C)C

Atoms in the order of the SMILES: C20, C23, C27, O31, C32, C17, C26, C6, O10, O9, C7, C28, C13, C11